Proton affinities, calculated (isolated molecules, 298.15 K, ±0.5 kcal/mol)

COCC1COCO1

ion formed: atom; proton affinity (kcal/mol)
COCC1C[OH+]CO1: O; 201.1
COCC1COC[OH+]1: O; 200.0
C[OH+]CC1COCO1: O; 199.7

N#CCCC(N)C(N)=O

N#CCCC([NH3+])C(N)=O: N; 218.3
N#CCCC(N)C(N)=[OH+]: O; 213.8
[NH+]#CCCC(N)C(N)=O: N; 194.7